Calculated electron affinities of radicals (isolated molecules, 298.15 K, from a machine-learned potential, ±1.9 kJ/mol):

radical,anion,electron affinity (kJ/mol)
CC(=O)[CH]C(O)CCl,CC(=O)[CH-]C(O)CCl,239.8
[CH2]C(=O)CC(O)CCl,[CH2-]C(=O)CC(O)CCl,248.5
CC(=O)CC([O])CCl,CC(=O)CC([O-])CCl,277.6